Conformers (computed, gas phase, atoms numbered as in the SMILES, hydrogens last, machine-learned potential, ±0.004 eV)

**O=C[C@@H](COC(F)(F)F)[C@H]1CO1**

{"conformer": "1", "shape": "O1-C2-C3-C4 -137°; C2-C3-C4-O5 59°; C3-C4-O5-C6 178°; C4-O5-C6-F7 -61°; C2-C3-C10-C11 96°", "relative_energy_ev": 0.000}
{"conformer": "2", "shape": "O1-C2-C3-C4 7°; C2-C3-C4-O5 -160°; C3-C4-O5-C6 -178°; C4-O5-C6-F7 61°; C2-C3-C10-C11 -140°", "relative_energy_ev": 0.011}
{"conformer": "3", "shape": "O1-C2-C3-C4 -9°; C2-C3-C4-O5 -175°; C3-C4-O5-C6 -176°; C4-O5-C6-F7 62°; C2-C3-C10-C11 -38°", "relative_energy_ev": 0.012}
{"conformer": "4", "shape": "O1-C2-C3-C4 -32°; C2-C3-C4-O5 -73°; C3-C4-O5-C6 175°; C4-O5-C6-F7 59°; C2-C3-C10-C11 -41°", "relative_energy_ev": 0.025}
{"conformer": "5", "shape": "O1-C2-C3-C4 -124°; C2-C3-C4-O5 -61°; C3-C4-O5-C6 -175°; C4-O5-C6-F7 62°; C2-C3-C10-C11 100°", "relative_energy_ev": 0.029}

**O=C[C@@H](COC(F)(F)F)Cc1ccccc1**

{"conformer": "1", "shape": "O1-C2-C3-C4 0°; C2-C3-C4-O5 -175°; C3-C4-O5-C6 -178°; C4-O5-C6-F7 -59°; C2-C3-C10-C11 -68°", "relative_energy_ev": 0.000}
{"conformer": "2", "shape": "O1-C2-C3-C4 -139°; C2-C3-C4-O5 64°; C3-C4-O5-C6 178°; C4-O5-C6-F7 -61°; C2-C3-C10-C11 176°", "relative_energy_ev": 0.004}
{"conformer": "3", "shape": "O1-C2-C3-C4 3°; C2-C3-C4-O5 179°; C3-C4-O5-C6 99°; C4-O5-C6-F7 64°; C2-C3-C10-C11 -68°", "relative_energy_ev": 0.036}
{"conformer": "4", "shape": "O1-C2-C3-C4 116°; C2-C3-C4-O5 64°; C3-C4-O5-C6 180°; C4-O5-C6-F7 -60°; C2-C3-C10-C11 179°", "relative_energy_ev": 0.048}

**O=C[C@@H](COC(F)(F)F)c1ccc(F)cc1**

{"conformer": "1", "shape": "O1-C2-C3-C4 -6°; C2-C3-C4-O5 -173°; C3-C4-O5-C6 -174°; C4-O5-C6-F7 62°; C2-C3-C10-C11 129°", "relative_energy_ev": 0.000}
{"conformer": "2", "shape": "O1-C2-C3-C4 -5°; C2-C3-C4-O5 -180°; C3-C4-O5-C6 97°; C4-O5-C6-F7 -177°; C2-C3-C10-C11 129°", "relative_energy_ev": 0.028}
{"conformer": "3", "shape": "O1-C2-C3-C4 -4°; C2-C3-C4-O5 -178°; C3-C4-O5-C6 101°; C4-O5-C6-F7 -176°; C2-C3-C10-C11 130°", "relative_energy_ev": 0.028}
{"conformer": "4", "shape": "O1-C2-C3-C4 -21°; C2-C3-C4-O5 -66°; C3-C4-O5-C6 -103°; C4-O5-C6-F7 175°; C2-C3-C10-C11 129°", "relative_energy_ev": 0.031}
{"conformer": "5", "shape": "O1-C2-C3-C4 -24°; C2-C3-C4-O5 -61°; C3-C4-O5-C6 -72°; C4-O5-C6-F7 75°; C2-C3-C10-C11 -51°", "relative_energy_ev": 0.063}